Computed reaction energies (gas phase, 298.15 K, ±3 kJ/mol)

| reaction | reaction enthalpy (kJ/mol) | ΔG (kJ/mol) |
| --- | --- | --- |
| C=CCC(C=C)SC=C + hydrogen ([H][H]) -> C=CSC(C=C)CCC | -126.3 | -88.9 |
| C=CCC(C=C)SC=C + methane (C) -> 1-butene (C=CCC) + C=CCSC=C | 19.6 | 10.1 |
| C=CCSC=C + 1,3-butadiene (C=CC=C) -> C=CCSC1CC=CCC1 | -167.5 | -104.6 |
| C=CCSC=C + hydrogen ([H][H]) -> C=CSCCC | -125.6 | -89.2 |
| C=CCSC=CB(O)O + chlorine (ClCl) -> C=CC(Cl)SC=CB(O)O + hydrogen chloride (Cl) | -111.1 | -110.0 |
| C=CCSC=CB(O)O + bromine (BrBr) -> OB(O)C=CSCC(Br)CBr | -119.1 | -69.7 |
| C=CCSC=CC#CC + hydrogen chloride (Cl) -> C=CCSC(Cl)CC#CC | -37.5 | 9.0 |
| C=CCSC=CC#CC + hydrogen ([H][H]) -> C=CCSC=CC=CC | -161.9 | -122.7 |
| C=CCSC=CC(C)=O + hydrogen ([H][H]) -> CCCSC=CC(C)=O | -125.9 | -89.0 |
| C=CCSC=CC(C)=O + water (O) -> C=CCSC(O)CC(C)=O | -41.5 | 9.7 |
| C=CCSC=CC(C)C + hydrogen chloride (Cl) -> CC(C)C=CSCC(C)Cl | -67.8 | -22.3 |
| C=CCSC=CC(C)C + chlorine (ClCl) -> C=CC(Cl)SC=CC(C)C + hydrogen chloride (Cl) | -113.9 | -111.6 |